Calculated conformers (gas phase, atoms numbered as in the SMILES, hydrogens last, ±0.4 kJ/mol)

**O=C(N[C@@H]1CCC[C@H]1[C@H](O)c1ccsn1)c1nncc2scnc12**

conformer: shape | energy above the lowest (kJ/mol)
- 1: O1-C2-N3-C4 -3°; C2-N3-C4-C5 -152°; C7-C8-C9-O10 64°; C8-C9-O10-H35 80°; C8-C9-C11-C12 117°; hydrogen bond O10-H···O1 1.91 Å | 0.0
- 2: O1-C2-N3-C4 1°; C2-N3-C4-C5 -176°; C7-C8-C9-O10 -170°; C8-C9-O10-H35 -8°; C8-C9-C11-C12 101°; hydrogen bond O10-H···O1 1.86 Å | 5.5
- 3: O1-C2-N3-C4 -1°; C2-N3-C4-C5 -153°; C7-C8-C9-O10 64°; C8-C9-O10-H35 81°; C8-C9-C11-C12 118°; hydrogen bond N3-H···N23 1.97 Å; hydrogen bond O10-H···O1 1.92 Å | 8.1
- 4: O1-C2-N3-C4 -4°; C2-N3-C4-C5 175°; C7-C8-C9-O10 47°; C8-C9-O10-H35 -110°; C8-C9-C11-C12 -70°; hydrogen bond O10-H···N15 2.08 Å | 13.7
- 5: O1-C2-N3-C4 -7°; C2-N3-C4-C5 66°; C7-C8-C9-O10 -65°; C8-C9-O10-H35 177°; C8-C9-C11-C12 75° | 17.5

**CC[Si](C)(C)n1nc(F)nc1C(=O)N[C@@]1(Br)CN(C(=O)OC)CS1**

- 1: C1-C2-Si3-C4 157°; C2-Si3-N6-N7 -118°; N10-C11-C12-O13 179°; C11-C12-N14-C15 172°; C12-N14-C15-Br16 73° | 0.0
- 2: C1-C2-Si3-C4 158°; C2-Si3-N6-N7 -119°; N10-C11-C12-O13 -179°; C11-C12-N14-C15 169°; C12-N14-C15-Br16 -70° | 6.5
- 3: C1-C2-Si3-C4 43°; C2-Si3-N6-N7 0°; N10-C11-C12-O13 179°; C11-C12-N14-C15 171°; C12-N14-C15-Br16 -73° | 8.1
- 4: C1-C2-Si3-C4 -173°; C2-Si3-N6-N7 3°; N10-C11-C12-O13 177°; C11-C12-N14-C15 -170°; C12-N14-C15-Br16 78° | 9.1
- 5: C1-C2-Si3-C4 -65°; C2-Si3-N6-N7 119°; N10-C11-C12-O13 177°; C11-C12-N14-C15 171°; C12-N14-C15-Br16 -73° | 9.9

**C=CC[C@@H](N=O)c1ccc(C(F)(F)F)cc1**

- 1: C1-C2-C3-C4 -116°; C2-C3-C4-N5 -178°; C3-C4-N5-O6 -111°; C3-C4-C7-C8 116°; C9-C10-C11-F12 -27° | 0.0
- 2: C1-C2-C3-C4 113°; C2-C3-C4-N5 178°; C3-C4-N5-O6 -107°; C3-C4-C7-C8 -64°; C9-C10-C11-F12 -149° | 0.5
- 3: C1-C2-C3-C4 -116°; C2-C3-C4-N5 69°; C3-C4-N5-O6 -116°; C3-C4-C7-C8 118°; C9-C10-C11-F12 -148° | 1.8
- 4: C1-C2-C3-C4 118°; C2-C3-C4-N5 66°; C3-C4-N5-O6 -119°; C3-C4-C7-C8 119°; C9-C10-C11-F12 94° | 2.0
- 5: C1-C2-C3-C4 -115°; C2-C3-C4-N5 69°; C3-C4-N5-O6 23°; C3-C4-C7-C8 -61°; C9-C10-C11-F12 -151° | 5.4